Tautomers (calculated, isolated molecules, 298.15 K, ±2 kJ/mol):

| tautomer A | tautomer B | ΔH (A to B) (kJ/mol) | ΔG (A to B) (kJ/mol) |
| --- | --- | --- | --- |
| CC(C)=C1C=CC(Oc2ccccc2)=N1 | C=C(C)c1ccc(Oc2ccccc2)[nH]1 | 3.2 | 4.4 |
| O=CC1C=CC2=CC(=O)OC2=C1 | O=Cc1ccc2cc(O)oc2c1 | -57.5 | -54.8 |
| O=Cc1ccc2c(c1)OC(=O)C2 | O=Cc1ccc2cc(O)oc2c1 | 48.6 | 49.0 |
| O=C1C=c2ccc(=CO)cc2O1 | O=Cc1ccc2cc(O)oc2c1 | -30.4 | -30.8 |
| [O-][N+](O)=CC=CCl | O=[N+]([O-])CC=CCl | -21.7 | -22.4 |
| O=C(O)CNC(O)=CC(F)(F)F | O=C(O)CNC(=O)CC(F)(F)F | -85.5 | -86.6 |
| OC(O)=CN=C(O)CC(F)(F)F | O=C(O)CNC(=O)CC(F)(F)F | -133.1 | -135.3 |
| O=C(O)CN=C(O)CC(F)(F)F | O=C(O)CNC(=O)CC(F)(F)F | -58.4 | -62.3 |
| OC(O)=CNC(O)=CC(F)(F)F | O=C(O)CNC(=O)CC(F)(F)F | -183.6 | -186.0 |
| CC=C(O)CN(C)C | CCC(O)=CN(C)C | -3.3 | -4.1 |
| CCC(=O)CN(C)C | CCC(O)=CN(C)C | 24.6 | 25.8 |
| CC(C)=c1cc(N(C)C)c(=C(C)O)o1 | CC(=O)c1oc(C(C)C)cc1N(C)C | -69.9 | -69.9 |
| C=C(O)c1oc(C(C)C)cc1N(C)C | CC(=O)c1oc(C(C)C)cc1N(C)C | -43.9 | -46.8 |
| C=C(O)C1OC(=C(C)C)C=C1N(C)C | CC(=O)c1oc(C(C)C)cc1N(C)C | -95.3 | -93.5 |
| CC(=O)C1OC(=C(C)C)C=C1N(C)C | CC(=O)c1oc(C(C)C)cc1N(C)C | -43.1 | -40.2 |
| NC(=O)CN=C(O)OCS | NC(=O)CNC(=O)OCS | -76.0 | -75.1 |
| NC(O)=CNC(=O)OCS | NC(=O)CNC(=O)OCS | -96.4 | -96.4 |
| N=C(O)CN=C(O)OCS | NC(=O)CNC(=O)OCS | -132.6 | -137.0 |
| NC(O)=CN=C(O)OCS | NC(=O)CNC(=O)OCS | -162.5 | -160.6 |
| O=[N+]([O-])C1CC(=[N+]([O-])O)CCC1Br | O=[N+]([O-])C1CCC(Br)C([N+](=O)[O-])C1 | -51.5 | -48.7 |
| O=[N+]([O-])C1CCC(Br)C(=[N+]([O-])O)C1 | O=[N+]([O-])C1CCC(Br)C([N+](=O)[O-])C1 | -44.0 | -42.0 |
| [O-][N+](O)=C1CCC(Br)C(=[N+]([O-])O)C1 | O=[N+]([O-])C1CCC(Br)C([N+](=O)[O-])C1 | -93.8 | -90.4 |